## Computed heats of reaction (gas phase, 298.15 K, from a machine-learned potential, ±3 kJ/mol)

reaction	heat of reaction (kJ/mol)
CC(N)c1ccco1 + dimethyl sulfone, CS(C)(=O)=O ⇌ CS(=O)(=O)CC(N)c1ccco1 + methane, C	-14.5
CS(=O)(=O)CC(N)c1cc([N+](=O)[O-])co1 + water, O ⇌ CS(=O)(=O)CC(N)c1ccco1 + nitric acid, O[N+](=O)[O-]	111.6
CS(=O)(=O)CC(N)c1occc1Cl + hydrogen chloride, Cl ⇌ CS(=O)(=O)CC(N)c1ccco1 + chlorine, ClCl	107.8
CS(=O)(=O)C(Cl)C(N)c1ccco1 + hydrogen chloride, Cl ⇌ CS(=O)(=O)CC(N)c1ccco1 + chlorine, ClCl	99.9
CCS(C)(=O)=O + 2-aminomethylfuran, NCc1ccco1 ⇌ CS(=O)(=O)CC(N)c1ccco1 + methane, C	-23.6
CS(=O)(=O)CC(N)c1ccc([N+](=O)[O-])o1 + water, O ⇌ CS(=O)(=O)CC(N)c1ccco1 + nitric acid, O[N+](=O)[O-]	102.3
CS(=O)(=O)CC(N)c1ccc(Cl)o1 + hydrogen chloride, Cl ⇌ CS(=O)(=O)CC(N)c1ccco1 + chlorine, ClCl	109.7
NC(CS(=O)(=O)CCl)c1ccco1 + hydrogen chloride, Cl ⇌ CS(=O)(=O)CC(N)c1ccco1 + chlorine, ClCl	99.3